Enthalpies of isomers (calculated, isolated molecules, 298.15 K):

**C16H30N2 (±1.2 kJ/mol)**

isomer: ΔH relative to the lowest isomer listed (kJ/mol)
- C1CCC[C@@H]2[C@@H](CC1)CCCC[C@H]1CNCN[C@H]12: 0.0
- C1CCC[C@@H]2[C@@H](CC1)CCCC[C@@H]1CNCN[C@H]12: 2.5
- C1CCC[C@@H]2[C@H](CC1)CCCC[C@@H]1CNCN[C@@H]12: 16.8
- C1CCC[C@@H]2[C@@H](CC1)CCCC[C@@H]1CNCN[C@@H]12: 27.9

**C3H6BClO2 (±1.4 kJ/mol)**

- C/C(Cl)=C/B(O)O: 0.0
- C/C(=C/Cl)B(O)O: 14.1
- OB(O)/C=C/CCl: 27.8
- CC(=O)OBCCl: 166.3
- CC(=O)OCBCl: 197.8

**C6H9N3O4 (±2 kJ/mol)**

- NC(=O)N1CC[C@@H]([N+](=O)[O-])CC1=O: 0.0
- CNC[C@@H](Oc1cnno1)C(=O)O: 93.4
- NC(=O)[C@@H]1CCN([N+](=O)[O-])C(=O)C1: 126.8
- CC(=O)NN1C[C@@H]([N+](=O)[O-])CC1=O: 136.7
- CC(=O)N[C@@H]1CC(=O)N([N+](=O)[O-])C1: 138.6
- NNc1cc(CCO)c([N+](=O)[O-])o1: 319.9

**C10H18F2N2OS (±1.1 kJ/mol)**

- NCN(O)[C@@H]1C[C@H]2CCCC[C@@]2(C(F)F)S1: 0.0
- NCN(O)[C@@H]1C[C@@H]2CCCC[C@]2(C(F)F)S1: 10.1
- NCN(O)[C@@H]1C[C@@H]2CCCC[C@@]2(C(F)F)S1: 15.9
- NCN(O)[C@@H]1C[C@H]2CCCC[C@]2(C(F)F)S1: 22.7

**C13H14F2N2O2 (±1.2 kJ/mol)**

- O=C(N[C@@H]1Oc2cccnc2C[C@@H]1C(F)F)C1CC1: 0.0
- O=C(N[C@@H]1Oc2cccnc2C[C@H]1C(F)F)C1CC1: 1.0

**C8H11NO2 (±0.9 kJ/mol)**

- C=CC/C=C/C(=O)CC(N)=O: 0.0
- C=CC/C=C\C(=O)CC(N)=O: 12.8

**C15H13NO (±1.1 kJ/mol)**

- N#Cc1ccc([C@@H]2CC[C@H]2c2ccco2)cc1: 0.0
- N#Cc1ccc([C@@H]2CC[C@@H]2c2ccco2)cc1: 5.4

**C7H9NO2S (±0.9 kJ/mol)**

- CS/C=C/C=C/C=C/[N+](=O)[O-]: 0.0
- CS/C=C/C=C\C=C\[N+](=O)[O-]: 6.6
- CS/C=C/C=C/C=C\[N+](=O)[O-]: 8.5
- CS/C=C/C=C\C=C/[N+](=O)[O-]: 17.4